# Electron affinities of radicals (calculated, gas phase, 298.15 K, ±0.6 kcal/mol)

| radical | anion | electron affinity (kcal/mol) |
| --- | --- | --- |
| CSc1cccc(S(=O)(=O)N[CH]S(C)(=O)=O)c1 | CSc1cccc(S(=O)(=O)N[CH-]S(C)(=O)=O)c1 | 57.7 |
| [CH2]S(=O)(=O)CNS(=O)(=O)c1cccc(SC)c1 | [CH2-]S(=O)(=O)CNS(=O)(=O)c1cccc(SC)c1 | 69.1 |
| [C]#CCC=C=C | [C-]#CCC=C=C | 69.1 |
| CSc1cccc(S(=O)(=O)[N]CS(C)(=O)=O)c1 | CSc1cccc(S(=O)(=O)[N-]CS(C)(=O)=O)c1 | 89.7 |